Reaction thermochemistry (calculated, isolated molecules, 298.15 K, from a machine-learned potential, ±0.8 kcal/mol)

reaction: type | heat of reaction (kcal/mol)
Cc1ccc(Cl)cc1C(=O)O + nitric acid, O[N+](=O)[O-] → Cc1cc([N+](=O)[O-])c(Cl)cc1C(=O)O + water, O: nitration of the aromatic ring with nitric acid | -22.5
Cc1ccc(Cl)cc1C(=O)O + methane, C → Cc1ccc(Cl)cc1C + formic acid, O=CO: exchange of groups with methane | 7.4
Cc1ccc(Cl)cc1F + chlorine, ClCl → Cc1ccc(Cl)c(Cl)c1F + hydrogen chloride, Cl: chlorination of the aromatic ring | -24.9
Cc1ccc(Cl)cc1F + chlorine, ClCl → Fc1cc(Cl)ccc1CCl + hydrogen chloride, Cl: chlorination of a saturated carbon | -25.8
Cc1ccc(N(C)C)c(C2CC2)c1 + chlorine, ClCl → Cc1ccc(N(C)CCl)c(C2CC2)c1 + hydrogen chloride, Cl: chlorination of a saturated carbon | -33.2
Cc1ccc(N(C)C)c(C2CC2)c1 + nitric acid, O[N+](=O)[O-] → Cc1cc(C2CC2)c(N(C)C)cc1[N+](=O)[O-] + water, O: nitration of the aromatic ring with nitric acid | -29.2
Cc1ccc(N(C)C)cc1N + chlorine, ClCl → Cc1ccc(N(C)C)c(Cl)c1N + hydrogen chloride, Cl: chlorination of the aromatic ring | -29.2
Cc1ccc(N(C)C)cc1N + chlorine, ClCl → Cc1cc(Cl)c(N(C)C)cc1N + hydrogen chloride, Cl: chlorination of the aromatic ring | -27.8
Cc1ccc(S)c(C(F)(F)F)c1 + methane, C → Cc1ccc(S)c(C)c1 + fluoroform, FC(F)F: exchange of groups with methane | 3.0
Cc1ccc(S)c(C(F)(F)F)c1 + chlorine, ClCl → Cc1ccc(S)c(C(F)(F)F)c1Cl + hydrogen chloride, Cl: chlorination of the aromatic ring | -23.4
FC(F)(F)c1ccc(Br)c(S)c1 + nitric acid, O[N+](=O)[O-] → O=[N+]([O-])c1c(C(F)(F)F)ccc(Br)c1S + water, O: nitration of the aromatic ring with nitric acid | -19.0
FC(F)(F)c1ccc(Br)c(S)c1 + methane, C → Cc1ccc(Br)c(S)c1 + fluoroform, FC(F)F: exchange of groups with methane | 4.1
Fc1ccc(Cc2ccccc2)c(Cl)c1 + chlorine, ClCl → Fc1ccc(C(Cl)c2ccccc2)c(Cl)c1 + hydrogen chloride, Cl: chlorination of a saturated carbon | -27.3
Fc1ccc(Cc2ccccc2)c(Cl)c1 + chlorine, ClCl → Fc1ccc(Cc2ccc(Cl)cc2)c(Cl)c1 + hydrogen chloride, Cl: chlorination of the aromatic ring | -29.3
Fc1ccc(Cl)c(C(F)(F)F)c1 + chlorine, ClCl → Fc1cc(Cl)c(Cl)c(C(F)(F)F)c1 + hydrogen chloride, Cl: chlorination of the aromatic ring | -25.7
Fc1ccc(Cl)c(C(F)(F)F)c1 + nitric acid, O[N+](=O)[O-] → O=[N+]([O-])c1cc(F)cc(C(F)(F)F)c1Cl + water, O: nitration of the aromatic ring with nitric acid | -20.0
N#Cc1cc(Cc2ccccc2)ccc1CO + chlorine, ClCl → N#Cc1cc(Cc2ccccc2)cc(Cl)c1CO + hydrogen chloride, Cl: chlorination of the aromatic ring | -28.2
N#Cc1cc(Cc2ccccc2)ccc1CO + methane, C → hydrogen cyanide, C#N + Cc1cc(Cc2ccccc2)ccc1CO: exchange of groups with methane | 9.2
N#Cc1cc(N)ccc1C(N)=O + chlorine, ClCl → N#Cc1cc(N)cc(Cl)c1C(N)=O + hydrogen chloride, Cl: chlorination of the aromatic ring | -23.2
N#Cc1cc(N)ccc1C(N)=O + nitric acid, O[N+](=O)[O-] → N#Cc1cc(N)cc([N+](=O)[O-])c1C(N)=O + water, O: nitration of the aromatic ring with nitric acid | -21.5
N#Cc1ccc([N+](=O)[O-])cc1S + nitric acid, O[N+](=O)[O-] → N#Cc1cc([N+](=O)[O-])c([N+](=O)[O-])cc1S + water, O: nitration of the aromatic ring with nitric acid | -17.1
N#Cc1ccc([N+](=O)[O-])cc1S + nitric acid, O[N+](=O)[O-] → N#Cc1ccc([N+](=O)[O-])c([N+](=O)[O-])c1S + water, O: nitration of the aromatic ring with nitric acid | -15.3
NC(=O)c1cc(CO)ccc1C(F)(F)F + nitric acid, O[N+](=O)[O-] → NC(=O)c1cc(CO)c([N+](=O)[O-])cc1C(F)(F)F + water, O: nitration of the aromatic ring with nitric acid | -26.4
NC(=O)c1cc(CO)ccc1C(F)(F)F + chlorine, ClCl → NC(=O)c1cc(CO)c(Cl)cc1C(F)(F)F + hydrogen chloride, Cl: chlorination of the aromatic ring | -28.6